Bond strengths, computed (isolated molecules, 298.15 K, some bonds left out, machine-learned potential, ±1.8 kJ/mol)

CC(CF)N=O:

bond: radicals formed | bond dissociation enthalpy (kJ/mol)
C-H: CC([CH]F)N=O + hydrogen atom, [H] | 408
C-H: C[C](CF)N=O + hydrogen atom, [H] | 297
C-C: methyl radical, [CH3] + O=N[CH]CF | 258
C-C: C[CH]N=O + [CH2]F | 252
C-N: C[CH]CF + [N]=O | 164

CC(CO)N=O:

O-H: CC(C[O])N=O + hydrogen atom, [H] | 446
C-H: [CH2]C(CO)N=O + hydrogen atom, [H] | 419
C-H: CC([CH]O)N=O + hydrogen atom, [H] | 389
C-H: C[C](CO)N=O + hydrogen atom, [H] | 288
C-C: methyl radical, [CH3] + O=N[CH]CO | 256
C-C: C[CH]N=O + [CH2]O | 236
C-N: C[CH]CO + [N]=O | 170

CC(C[SiH3])N=O:

C-H: CC([CH][SiH3])N=O + hydrogen atom, [H] | 405
Si-H: CC(C[SiH2])N=O + hydrogen atom, [H] | 386
C-H: C[C](C[SiH3])N=O + hydrogen atom, [H] | 278
C-C: methyl radical, [CH3] + O=N[CH]C[SiH3] | 246
C-C: C[CH]N=O + [CH2][SiH3] | 236
C-N: C[CH]C[SiH3] + [N]=O | 161